Conformers (calculated, gas phase, atoms numbered as in the SMILES, hydrogens last, ±0.1 kcal/mol)

CC(C)[C@H]1N[C@@H](Br)C[C@]2(NN)O[C@H](Cl)CCC[C@H]12:

conformer: shape | energy above the lowest (kcal/mol)
1: C1-C2-C4-N5 176°; C8-C9-N10-N11 -51°; C9-N10-N11-H32 -71° | 0.00
2: C1-C2-C4-N5 61°; C8-C9-N10-N11 -47°; C9-N10-N11-H32 85°; C2 on C4 equatorial; Br7 on C6 equatorial; N10 on C9 equatorial; O12 on C9 axial; C17 on C18 equatorial | 0.27
3: C1-C2-C4-N5 60°; C8-C9-N10-N11 -40°; C9-N10-N11-H32 -80°; C2 on C4 equatorial; Br7 on C6 equatorial; N10 on C9 equatorial; O12 on C9 axial; C17 on C18 equatorial | 0.45
4: C1-C2-C4-N5 71°; C8-C9-N10-N11 -170°; C9-N10-N11-H32 83° | 1.83

C[C@H]1CCNC[C@@H]1P(C)C:

1: C6-C7-P8-C9 46°; C1 on C2 equatorial; P8 on C7 equatorial | 0.00
2: C6-C7-P8-C9 54°; C1 on C2 equatorial; P8 on C7 equatorial | 0.24
3: C6-C7-P8-C9 158°; C1 on C2 equatorial; P8 on C7 equatorial | 1.73
4: C6-C7-P8-C9 161° | 4.69
5: C6-C7-P8-C9 63° | 5.73

O=C(NC1CCCCC1)N[C@H](CO)c1nncc(C(F)(F)F)n1:

1: O1-C2-N3-C4 8°; C2-N3-C4-C5 80°; O1-C2-N10-C11 13°; C2-N10-C11-C12 -172°; N10-C11-C12-O13 167°; N3 on C4 equatorial; hydrogen bond O13-H···N15 2.07 Å | 0.00
2: O1-C2-N3-C4 -10°; C2-N3-C4-C5 159°; O1-C2-N10-C11 -153°; C2-N10-C11-C12 -108°; N10-C11-C12-O13 54°; N3 on C4 equatorial; hydrogen bond N3-H···O13 2.22 Å | 0.25
3: O1-C2-N3-C4 -1°; C2-N3-C4-C5 156°; O1-C2-N10-C11 11°; C2-N10-C11-C12 -87°; N10-C11-C12-O13 164°; N3 on C4 equatorial; hydrogen bond N10-H···N15 2.11 Å; hydrogen bond O13-H···N23 2.14 Å | 0.55
4: O1-C2-N3-C4 180°; C2-N3-C4-C5 -64°; O1-C2-N10-C11 14°; C2-N10-C11-C12 -83°; N10-C11-C12-O13 74°; N3 on C4 equatorial; hydrogen bond N10-H···N23 2.10 Å; hydrogen bond O13-H···O1 1.82 Å | 1.16
5: O1-C2-N3-C4 -8°; C2-N3-C4-C5 81°; O1-C2-N10-C11 -12°; C2-N10-C11-C12 -97°; N10-C11-C12-O13 -52°; N3 on C4 axial; hydrogen bond O13-H···N23 2.20 Å | 1.60

C=C(C)Cc1cccc(SC)c1:

1: C1-C2-C4-C5 -116°; C2-C4-C5-C6 -129°; C8-C9-S10-C11 -180° | 0.00
2: C1-C2-C4-C5 -118°; C2-C4-C5-C6 57°; C8-C9-S10-C11 3° | 0.22
3: C1-C2-C4-C5 2°; C2-C4-C5-C6 -96°; C8-C9-S10-C11 177° | 0.48
4: C1-C2-C4-C5 117°; C2-C4-C5-C6 -72°; C8-C9-S10-C11 122° | 1.27
5: C1-C2-C4-C5 118°; C2-C4-C5-C6 -69°; C8-C9-S10-C11 -58° | 1.28

C=CC[C@H](O)C(=O)Cc1ccco1:

1: C1-C2-C3-C4 126°; C2-C3-C4-O5 68°; C3-C4-O5-H20 -124°; C3-C4-C6-O7 121°; C4-C6-C8-C9 -53°; hydrogen bond O5-H···O7 1.99 Å | 0.00
2: C1-C2-C3-C4 -122°; C2-C3-C4-O5 -59°; C3-C4-O5-H20 -117°; C3-C4-C6-O7 116°; C4-C6-C8-C9 -48°; hydrogen bond O5-H···O7 1.99 Å | 0.81
3: C1-C2-C3-C4 -109°; C2-C3-C4-O5 61°; C3-C4-O5-H20 -53°; C3-C4-C6-O7 -56°; C4-C6-C8-C9 -79° | 1.16
4: C1-C2-C3-C4 -107°; C2-C3-C4-O5 68°; C3-C4-O5-H20 -114°; C3-C4-C6-O7 117°; C4-C6-C8-C9 -51°; hydrogen bond O5-H···O7 2.01 Å | 1.38

C#CC/C=C/CC:

1: C2-C3-C4-C5 0°; C4-C5-C6-C7 -118° | 0.00
2: C2-C3-C4-C5 0°; C4-C5-C6-C7 0° | 0.14
3: C2-C3-C4-C5 -121°; C4-C5-C6-C7 -117° | 0.45
4: C2-C3-C4-C5 121°; C4-C5-C6-C7 -120° | 0.48
5: C2-C3-C4-C5 -120°; C4-C5-C6-C7 1° | 0.57

17
C#CC/C=C/CC conformer 1, 0.00 kcal/mol
C 2.497 0.907 2.078
C 1.620 1.442 1.447
C 0.556 2.083 0.680
C -0.188 1.162 -0.250
C 0.049 -0.138 -0.410
C -0.725 -1.027 -1.331
C -1.435 -2.149 -0.578
H 3.270 0.441 2.635
H -0.152 2.542 1.376
H 0.984 2.907 0.105
H -0.979 1.633 -0.824
H 0.839 -0.602 0.173
H -1.451 -0.432 -1.888
H -0.045 -1.467 -2.065
H -1.974 -2.803 -1.262
H -0.719 -2.757 -0.025
H -2.147 -1.741 0.139

17
C#CC/C=C/CC conformer 2, 0.14 kcal/mol
C 0.507 -0.301 3.538
C 0.946 -0.587 2.453
C 1.474 -0.930 1.135
C 0.659 -0.417 -0.023
C -0.458 0.300 0.080
C -1.274 0.812 -1.069
C -0.752 0.452 -2.450
H 0.125 -0.053 4.497
H 2.494 -0.546 1.056
H 1.559 -2.017 1.062
H 1.052 -0.677 -0.999
H -0.823 0.542 1.073
H -2.297 0.440 -0.956
H -1.351 1.899 -0.978
H -0.708 -0.628 -2.586
H -1.401 0.860 -3.222
H 0.249 0.851 -2.610

17
C#CC/C=C/CC conformer 3, 0.45 kcal/mol
C 3.121 2.106 -0.380
C 2.628 1.013 -0.506
C 2.001 -0.300 -0.668
C 0.504 -0.203 -0.785
C -0.343 -0.807 0.046
C -1.833 -0.704 -0.034
C -2.422 -0.033 1.205
H 3.559 3.065 -0.266
H 2.416 -0.772 -1.562
H 2.262 -0.935 0.179
H 0.122 0.408 -1.596
H 0.059 -1.399 0.865
H -2.110 -0.146 -0.930
H -2.261 -1.704 -0.137
H -3.509 0.005 1.154
H -2.146 -0.579 2.108
H -2.047 0.984 1.304

17
C#CC/C=C/CC conformer 4, 0.48 kcal/mol
C -0.812 -0.060 -3.990
C -1.030 0.267 -2.851
C -1.284 0.639 -1.457
C -0.503 -0.211 -0.494
C 0.366 0.278 0.389
C 1.142 -0.546 1.367
C 0.843 -0.153 2.811
H -0.615 -0.343 -4.994
H -1.031 1.689 -1.310
H -2.354 0.537 -1.264
H -0.670 -1.282 -0.551
H 0.526 1.353 0.425
H 0.917 -1.602 1.209
H 2.210 -0.417 1.177
H -0.211 -0.308 3.042
H 1.437 -0.739 3.511
H 1.069 0.900 2.979